## Enthalpies of isomers of C11H18O2, computed (isolated molecules, 298.15 K, machine-learned potential, ±1 kJ/mol)

| isomer | enthalpy above the lowest of these (kJ/mol) |
| --- | --- |
| CC(=O)O[C@@H]1CCC[C@H](C2CC2)C1 | 0 |
| CC(=O)O[C@@H]1CCC[C@@H](C2CC2)C1 | 1 |